Distorted molecules: computed positions (Å) and forces (kcal/mol/Å, ±0.2); atoms in the order of the SMILES, hydrogens last

N[C@@H]1C=CCC[C@H]1[C@@H]1CO1:

Energy above the relaxed shape: 18.6 kcal/mol

atom x y z Fx Fy Fz
N1 0.579 -2.304 -0.441 26.6 -4.7 25.6
C2 0.600 -0.877 -0.709 -12.3 -0.9 -84.1
C3 1.998 -0.368 -0.707 5.4 -25.9 -9.6
C4 2.338 0.799 -0.225 -1.5 61.9 28.9
C5 1.351 1.841 0.332 -11.1 -36.4 -26.0
C6 -0.068 1.402 -0.048 6.5 68.7 -55.7
C7 -0.270 -0.014 0.130 -61.6 -62.7 39.8
C8 -1.753 -0.375 -0.129 -25.7 14.9 17.6
C9 -2.787 -0.378 0.986 64.0 9.4 -9.9
O10 -2.309 -1.562 0.442 18.4 -28.7 -10.7
H11 -0.332 -2.726 -0.361 -8.5 8.7 -2.8
H12 1.026 -2.447 0.482 -7.6 -0.5 -17.8
H13 0.221 -0.741 -1.852 15.2 -8.2 51.7
H14 2.756 -1.005 -1.144 -0.4 -4.1 1.3
H15 3.348 1.178 -0.164 8.3 -11.0 -8.2
H16 1.422 1.889 1.393 5.1 0.8 22.9
H17 1.567 2.824 -0.051 4.2 7.4 -5.3
H18 -0.822 2.029 0.421 -1.6 -3.8 9.9
H19 -0.241 1.639 -1.169 10.3 -8.0 32.8
H20 -0.104 -0.343 1.179 1.8 8.6 -5.6
H21 -2.163 -0.165 -1.129 9.6 -2.0 7.8
H22 -3.784 -0.201 0.860 -56.7 13.9 -19.3
H23 -2.462 -0.161 1.975 11.8 2.6 16.6

O=[N+]([O-])c1ccc(/C(CCCl)=N/O)cc1:

Energy above the relaxed shape: 53.5 kcal/mol

atom x y z Fx Fy Fz
O1 1.864 3.958 2.113 -110.7 133.3 140.7
N2 2.463 3.341 1.387 -212.4 -177.6 -41.8
O3 3.499 3.429 1.071 312.7 36.8 -96.4
C4 1.676 2.107 0.831 61.3 8.4 -4.8
C5 0.427 1.861 1.254 -64.9 11.9 32.1
C6 -0.286 0.760 0.793 23.7 -7.8 4.3
C7 0.422 -0.130 -0.058 -65.2 -38.5 -26.0
C8 -0.281 -1.348 -0.623 -41.3 -20.4 -18.4
C9 -1.546 -1.876 0.126 -8.3 -3.6 -102.1
C10 -2.898 -1.288 -0.558 52.0 -36.1 15.5
Cl11 -4.269 -1.954 0.338 -4.7 3.1 -2.2
N12 0.046 -1.855 -1.797 35.7 63.9 58.9
O13 -0.667 -2.926 -2.169 7.6 -43.2 -43.5
C14 1.669 0.107 -0.527 70.0 42.0 25.9
C15 2.380 1.230 0.042 15.0 -15.5 -65.1
H16 -0.040 2.545 1.987 7.6 -8.7 -14.7
H17 -1.295 0.583 1.181 12.4 -1.7 -9.4
H18 -1.612 -2.970 0.047 3.3 9.1 3.4
H19 -1.472 -1.560 1.083 -2.8 16.5 70.7
H20 -2.934 -1.607 -1.602 -3.3 0.8 6.6
H21 -2.878 -0.228 -0.485 -6.7 18.5 1.2
H22 -0.098 -3.254 -2.934 -34.1 10.9 32.9
H23 2.198 -0.571 -1.207 -12.0 7.3 8.3
H24 3.407 1.491 -0.380 -34.7 -9.2 23.7